Calculated positions (bohr) and forces (hartree/bohr, ±0.00018), distorted molecules. Atoms in the order of the SMILES, hydrogens last

N#Cc1ccc(C/C(=N/O)c2ccncc2)cc1

Energy above the relaxed shape: 0.3456 hartree

atom x y z Fx Fy Fz
N1 9.002 -5.724 0.133 0.0949 -0.0391 0.0301
C2 7.150 -4.920 -0.486 -0.0033 -0.0041 -0.0024
C3 4.912 -4.028 -1.137 -0.1240 -0.0136 0.0249
C4 2.661 -4.965 0.086 -0.0433 0.1073 -0.1066
C5 0.058 -4.191 -0.676 0.3033 0.1183 -0.1267
C6 0.033 -2.058 -2.320 0.0404 0.0362 0.0136
C7 -2.322 -0.442 -2.901 -0.0056 0.0018 -0.0012
C8 -2.484 2.566 -1.682 -0.0158 -0.2658 0.1456
N9 -1.988 4.161 -3.095 0.0227 0.0699 -0.1373
O10 -2.562 6.395 -2.256 -0.0249 -0.0295 0.1872
C11 -2.581 2.299 1.395 0.0535 0.0820 -0.1225
C12 -4.391 0.869 2.482 0.0989 0.0938 0.0951
C13 -3.994 1.144 5.057 0.0037 -0.0111 0.0924
N14 -1.983 2.318 6.413 -0.0231 0.0298 -0.0487
C15 -0.342 3.987 5.091 -0.1104 -0.1114 -0.0844
C16 -0.544 3.904 2.331 -0.0833 -0.0583 0.1180
C17 2.522 -0.971 -3.118 -0.1512 0.0735 -0.0700
C18 4.619 -2.174 -2.839 0.1325 0.0549 -0.0571
H19 2.902 -6.494 0.972 0.0145 -0.1146 0.0839
H20 -1.373 -4.611 0.007 -0.2363 -0.0891 0.1196
H21 -2.746 -0.351 -4.955 0.0145 0.0085 0.0092
H22 -3.879 -1.719 -2.333 -0.0031 0.0179 0.0115
H23 -2.373 7.270 -3.537 0.0247 0.1328 -0.1686
H24 -5.403 -0.438 1.770 -0.0797 -0.0789 -0.0557
H25 -5.385 0.257 6.508 0.0279 0.0105 -0.0292
H26 1.065 4.633 6.121 0.0650 0.0387 0.0447
H27 0.771 4.793 1.328 0.0421 0.0356 -0.0527
H28 2.245 0.973 -4.632 0.0136 -0.0634 0.0509
H29 6.463 -1.227 -3.968 -0.0483 -0.0327 0.0364

C=C[C@@H](CC(=O)OC)C(=O)O

Energy above the relaxed shape: 0.0782 hartree

atom x y z Fx Fy Fz
C1 -4.618 3.530 2.784 0.0031 0.1143 0.2270
C2 -3.783 2.553 0.935 0.0872 -0.1315 -0.1761
C3 -1.059 1.453 0.676 -0.0095 0.0670 -0.0443
C4 -0.910 -1.261 0.098 0.0020 -0.0159 0.0330
C5 1.782 -2.119 0.009 -0.0139 -0.0391 -0.0221
O6 3.609 -0.809 0.154 0.0095 0.0039 0.0053
O7 1.843 -4.706 -0.489 0.0177 0.0376 0.0024
C8 4.437 -5.587 -0.894 -0.0551 -0.0061 -0.0961
C9 0.011 2.922 -1.652 -0.0044 -0.0122 -0.0746
O10 -0.143 2.170 -3.972 0.0092 0.0328 0.1017
O11 0.965 5.253 -1.009 0.0082 -0.0130 -0.0541
H12 -3.272 4.196 4.480 -0.0277 -0.0197 -0.0376
H13 -6.438 4.004 3.191 -0.0502 0.0128 0.0004
H14 -5.082 1.963 -0.541 0.0044 0.0004 -0.0062
H15 0.112 2.109 2.213 -0.0006 -0.0060 0.0096
H16 -1.842 -2.291 1.594 -0.0008 -0.0064 0.0093
H17 -1.909 -1.866 -1.524 -0.0052 0.0013 -0.0232
H18 5.401 -4.519 -2.533 -0.0167 -0.0163 0.0301
H19 4.034 -7.556 -1.434 0.0132 0.0078 0.0027
H20 5.325 -5.425 0.742 0.0483 0.0059 0.0690
H21 1.626 5.964 -2.705 -0.0187 -0.0175 0.0439

O=[N+]([O-])c1ccc(CCCCF)cc1

Energy above the relaxed shape: 0.0134 hartree

atom x y z Fx Fy Fz
O1 -2.614 -8.970 -0.928 -0.0001 0.0000 -0.0002
N2 -3.371 -7.108 -2.065 0.0003 0.0001 0.0004
O3 -4.583 -7.168 -4.030 0.0000 -0.0001 -0.0001
C4 -2.782 -4.620 -0.993 -0.0002 0.0002 -0.0005
C5 -1.398 -4.489 1.224 0.0001 -0.0005 0.0001
C6 -0.860 -2.123 2.223 0.0000 0.0001 -0.0004
C7 -1.689 0.079 1.035 0.0014 -0.0013 0.0000
C8 -1.058 2.646 2.078 0.0971 -0.0659 -0.0004
C9 0.985 3.999 0.539 0.0020 -0.0016 0.0001
C10 3.506 2.615 0.566 0.0000 0.0004 0.0000
C11 5.523 3.983 -0.907 0.0006 -0.0006 0.0003
F12 5.990 6.331 0.181 -0.0001 0.0002 0.0001
C13 -3.081 -0.132 -1.200 0.0000 -0.0001 0.0007
C14 -3.638 -2.475 -2.233 -0.0003 0.0001 0.0000
H15 -0.771 -6.207 2.124 -0.0001 0.0001 0.0000
H16 0.218 -1.985 3.954 -0.0001 -0.0001 0.0000
H17 -0.427 2.457 4.033 0.0015 -0.0010 -0.0004
H18 -2.557 3.668 2.096 -0.1016 0.0694 0.0008
H19 1.244 5.900 1.290 -0.0001 0.0002 0.0002
H20 0.344 4.208 -1.415 -0.0002 -0.0001 0.0001
H21 4.156 2.366 2.512 -0.0002 0.0001 -0.0003
H22 3.297 0.728 -0.246 0.0000 0.0001 -0.0001
H23 4.937 4.321 -2.853 -0.0002 0.0001 -0.0004
H24 7.300 2.944 -0.905 -0.0001 0.0001 0.0000
H25 -3.747 1.560 -2.135 0.0001 0.0001 -0.0003
H26 -4.718 -2.664 -3.952 0.0001 0.0000 0.0003